Computed tautomers (gas phase, 298.15 K, ±0.5 kcal/mol)

tautomer A	tautomer B	ΔH (A to B) (kcal/mol)	ΔG (A to B) (kcal/mol)
CCC(=O)C(O)OCC(F)(F)F	CCC(O)C(=O)OCC(F)(F)F	-11.7	-11.4
CC=C(O)C(O)OCC(F)(F)F	CCC(O)C(=O)OCC(F)(F)F	-22.7	-22.2
CCC(O)=C(O)OCC(F)(F)F	CCC(O)C(=O)OCC(F)(F)F	-26.1	-25.8
CCC(O)=C(O)OC=C(N)O	CCC(O)C(=O)OCC(N)=O	-51.1	-50.9
CC=C(O)C(O)OCC(N)=O	CCC(O)C(=O)OCC(N)=O	-21.6	-21.9
CCC(O)C(=O)OCC(=N)O	CCC(O)C(=O)OCC(N)=O	-11.9	-12.4
CC=C(O)C(O)OC=C(N)O	CCC(O)C(=O)OCC(N)=O	-44.9	-45.8
CCC(=O)C(O)OCC1CC1	CCC(O)C(=O)OCC1CC1	-14.9	-14.3
CCC(O)=C(O)OCC1CC1	CCC(O)C(=O)OCC1CC1	-27.4	-26.8
CC=C(O)C(O)OCC1CC1	CCC(O)C(=O)OCC1CC1	-24.5	-24.2
CC=C(O)C(O)OCCN	CCC(O)C(=O)OCCN	-24.4	-23.9
CCC(O)=C(O)OCCN	CCC(O)C(=O)OCCN	-24.4	-24.6
CCC(=O)C(O)OCCN	CCC(O)C(=O)OCCN	-13.1	-12.3